# Bond lengths and angles of CC(=O)CCC(=O)O/N=C/c1ccc(C)cc1 (computed, isolated molecules, atoms numbered as in the SMILES, hydrogens last)

bond: length (Å)
- C1-C2: 1.502
- C2=O3: 1.211
- C2-C4: 1.518
- C4-C5: 1.515
- C5-C6: 1.507
- C6=O7: 1.196
- C6-O8: 1.363
- O8-N9: 1.415
- N9=C10: 1.278
- C10-C11: 1.461
- C11:C12: 1.392
- C12:C13: 1.392
- C13:C14: 1.391
- C14-C15: 1.501
- C14:C16: 1.400
- C16:C17: 1.382
- C17:C11: 1.400
- C1-H18: 1.090
- C1-H19: 1.091
- C1-H20: 1.085
- C4-H21: 1.089
- C4-H22: 1.093
- C5-H23: 1.088
- C5-H24: 1.090
- C10-H25: 1.088
- C12-H26: 1.082
- C13-H27: 1.082
- C15-H28: 1.088
- C15-H29: 1.090
- C15-H30: 1.090
- C16-H31: 1.082
- C17-H32: 1.080

angle: value (degrees)
- C1-C2-O3: 122.5
- C1-C2-C4: 116.6
- O3-C2-C4: 121.0
- C2-C4-C5: 111.6
- C4-C5-C6: 110.1
- C5-C6-O7: 125.7
- C5-C6-O8: 109.1
- O7-C6-O8: 125.3
- C6-O8-N9: 112.6
- O8-N9-C10: 108.5
- N9-C10-C11: 120.4
- C10-C11-C12: 119.0
- C10-C11-C17: 121.9
- C12-C11-C17: 119.1